Calculated bonds broken and formed (isolated molecules, 298.15 K, bond dissociation enthalpies in kcal/mol, from a machine-learned potential, ±0.5 kcal/mol):

Cc1cccnc1Br + ammonia (N) → Cc1cccnc1N + hydrogen bromide (Br)
Broken: C-Br in Cc1cccnc1Br 77.9, N-H in ammonia (N) 107.2
Formed: C-N in Cc1cccnc1N 105.0, Br-H in hydrogen bromide (Br) 87.2
ΔH = 185.1 - 192.2 = -7.1 kcal/mol